## Reaction enthalpies from bond strengths (calculated, gas phase, 298.15 K, bond dissociation enthalpies in kcal/mol, ±0.6 kcal/mol)

CC(=O)CNC(=O)OCO + methane (C) -> COCO + CC(=O)CNC=O
Broken: O-C in CC(=O)CNC(=O)OCO 99.5, C-H in methane (C) 104.7
Formed: O-C in COCO 82.8, C-H in CC(=O)CNC=O 94.9
ΔH = 204.2 - 177.7 = 26.5 kcal/mol

CN(C)c1cncc(N(C)C)c1 + hydrogen chloride (Cl) -> CN(C)c1cncc(N(C)CCl)c1 + hydrogen ([H][H])
Broken: C-H in CN(C)c1cncc(N(C)C)c1 89.9, Cl-H in hydrogen chloride (Cl) 103.0
Formed: C-Cl in CN(C)c1cncc(N(C)CCl)c1 78.1, H-H in hydrogen ([H][H]) 104.1
ΔH = 192.9 - 182.2 = 10.7 kcal/mol

CSc1oc(Cc2ccccc2)cc1[N+](=O)[O-] + hydrogen sulfide (S) -> O=[N+]([O-])c1cc(Cc2ccccc2)oc1S + methanethiol (CS)
Broken: C-S in CSc1oc(Cc2ccccc2)cc1[N+](=O)[O-] 96.7, S-H in hydrogen sulfide (S) 90.9
Formed: C-S in O=[N+]([O-])c1cc(Cc2ccccc2)oc1S 98.0, S-H in methanethiol (CS) 86.1
ΔH = 187.6 - 184.1 = 3.5 kcal/mol

NCc1cc(Cc2ccccc2)ccn1 + ammonia (N) -> NCc1ccnc(CN)c1 + benzene (c1ccccc1)
Broken: C-C in NCc1cc(Cc2ccccc2)ccn1 91.4, N-H in ammonia (N) 107.2
Formed: C-N in NCc1ccnc(CN)c1 74.0, C-H in benzene (c1ccccc1) 112.6
ΔH = 198.6 - 186.6 = 12.0 kcal/mol

CCc1nc(C(=O)OC)cc(C(C)C)n1 + chlorine (ClCl) -> CCc1nc(Cl)cc(C(=O)OC)n1 + CC(C)Cl
Broken: C-C in CCc1nc(C(=O)OC)cc(C(C)C)n1 98.6, Cl-Cl in chlorine (ClCl) 57.8
Formed: C-Cl in CCc1nc(Cl)cc(C(=O)OC)n1 92.1, C-Cl in CC(C)Cl 85.3
ΔH = 156.4 - 177.4 = -21.0 kcal/mol